**Bond dissociation enthalpy by substituent, computed (isolated molecules, 298.15 K, ±0.6 kcal/mol)**

substituent,molecule,product,bond dissociation enthalpy (kcal/mol)
benzyl,FCCc1cccc(Cc2ccccc2)c1,FCCc1[c]c(Cc2ccccc2)ccc1 + [H],112.7
phenyl,FCCc1cccc(-c2ccccc2)c1,FCCc1[c]c(-c2ccccc2)ccc1 + [H],112.6
cyclopropyl,FCCc1cccc(C2CC2)c1,FCCc1[c]c(C2CC2)ccc1 + [H],112.1
aminomethyl,NCc1cccc(CCF)c1,NCc1[c]c(CCF)ccc1 + [H],112.5
tert-butyl,CC(C)(C)c1cccc(CCF)c1,CC(C)(C)c1[c]c(CCF)ccc1 + [H],111.3
hydroxy,Oc1cccc(CCF)c1,Oc1[c]c(CCF)ccc1 + [H],113.4
chloro,FCCc1cccc(Cl)c1,FCCc1[c]c(Cl)ccc1 + [H],114.5
fluoro,FCCc1cccc(F)c1,FCCc1[c]c(F)ccc1 + [H],115.3
trifluoromethyl,FCCc1cccc(C(F)(F)F)c1,FCCc1[c]c(C(F)(F)F)ccc1 + [H],113.9
bromo,FCCc1cccc(Br)c1,FCCc1[c]c(Br)ccc1 + [H],113.9
cyano,N#Cc1cccc(CCF)c1,N#Cc1[c]c(CCF)ccc1 + [H],114.2
methyl,Cc1cccc(CCF)c1,Cc1[c]c(CCF)ccc1 + [H],112.5
amino,Nc1cccc(CCF)c1,Nc1[c]c(CCF)ccc1 + [H],113.3
vinyl,C=Cc1cccc(CCF)c1,C=Cc1[c]c(CCF)ccc1 + [H],112.2
nitro,O=[N+]([O-])c1cccc(CCF)c1,O=[N+]([O-])c1[c]c(CCF)ccc1 + [H],115.2
ethynyl,C#Cc1cccc(CCF)c1,C#Cc1[c]c(CCF)ccc1 + [H],113.9
H,FCCc1ccccc1,FCCc1[c]cccc1 + [H],112.7
hydroxymethyl,OCc1cccc(CCF)c1,OCc1[c]c(CCF)ccc1 + [H],112.7
acetoxy,CC(=O)Oc1cccc(CCF)c1,CC(=O)Oc1[c]c(CCF)ccc1 + [H],113.5
methylthio,CSc1cccc(CCF)c1,CSc1[c]c(CCF)ccc1 + [H],112.1

substituent,molecule,product,bond dissociation enthalpy (kcal/mol)
cyclopropyl,O=C(O)COC(=O)NCC1CC1,[NH]C(=O)OCC(=O)O + [CH2]C1CC1,94.7
ethyl,CCCNC(=O)OCC(=O)O,[CH2]CC + [NH]C(=O)OCC(=O)O,97.8
methyl,CCNC(=O)OCC(=O)O,[CH2]C + [NH]C(=O)OCC(=O)O,96.6
mercapto,O=C(O)COC(=O)NCS,[NH]C(=O)OCC(=O)O + [CH2]S,91.3
carbamoyl,NC(=O)CNC(=O)OCC(=O)O,[CH2]C(N)=O + [NH]C(=O)OCC(=O)O,94.7
amino,NCNC(=O)OCC(=O)O,[CH2]N + [NH]C(=O)OCC(=O)O,93.4
hydroxymethyl,O=C(O)COC(=O)NCCO,[NH]C(=O)OCC(=O)O + [CH2]CO,99.8
cyano,N#CCNC(=O)OCC(=O)O,[CH2]C#N + [NH]C(=O)OCC(=O)O,85.6
acetoxy,CC(=O)OCNC(=O)OCC(=O)O,[CH2]OC(C)=O + [NH]C(=O)OCC(=O)O,100.2
tert-butyl,CC(C)(C)CNC(=O)OCC(=O)O,[CH2]C(C)(C)C + [NH]C(=O)OCC(=O)O,99.1
fluoro,O=C(O)COC(=O)NCF,[NH]C(=O)OCC(=O)O + [CH2]F,101.9
acetamido,CC(=O)NCNC(=O)OCC(=O)O,[CH2]NC(C)=O + [NH]C(=O)OCC(=O)O,95.3
trifluoromethyl,O=C(O)COC(=O)NCC(F)(F)F,[NH]C(=O)OCC(=O)O + [CH2]C(F)(F)F,97.7
nitro,O=C(O)COC(=O)NC[N+](=O)[O-],[NH]C(=O)OCC(=O)O + [CH2][N+](=O)[O-],97.7
phenyl,O=C(O)COC(=O)NCc1ccccc1,[NH]C(=O)OCC(=O)O + [CH2]c1ccccc1,85.3
ethynyl,C#CCNC(=O)OCC(=O)O,C#C[CH2] + [NH]C(=O)OCC(=O)O,83.0
benzyl,O=C(O)COC(=O)NCCc1ccccc1,[NH]C(=O)OCC(=O)O + [CH2]Cc1ccccc1,98.6
methylthio,CSCNC(=O)OCC(=O)O,[CH2]SC + [NH]C(=O)OCC(=O)O,91.2
carboxy,O=C(O)CNC(=O)OCC(=O)O,[CH2]C(=O)O + [NH]C(=O)OCC(=O)O,92.4
chloro,O=C(O)COC(=O)NCCl,[NH]C(=O)OCC(=O)O + [CH2]Cl,95.8